Electron affinities of radicals, computed (gas phase, 298.15 K, machine-learned potential, ±0.02 eV)

| radical | anion | electron affinity (eV) |
| --- | --- | --- |
| COC(=O)[CH]CC(C)C(N)=O | COC(=O)[CH-]CC(C)C(N)=O | 2.173 |
| COC(=O)CC[C](C)C(N)=O | COC(=O)CC[C-](C)C(N)=O | 1.420 |
| COC(=O)CCC(C)C([NH])=O | COC(=O)CCC(C)C([NH-])=O | 3.008 |
| COC(=O)[C]1CCN(S(C)(=O)=O)C1 | COC(=O)[C-]1CCN(S(C)(=O)=O)C1 | 2.147 |
| CC(C)[CH]C(=O)NCS | CC(C)[CH-]C(=O)NCS | 1.788 |
| CC(C)CC(=O)[N]CS | CC(C)CC(=O)[N-]CS | 3.112 |
| CC(C)CC(=O)NC[S] | CC(C)CC(=O)NC[S-] | 2.552 |
| COC1CCC=C1[O] | COC1CCC=C1[O-] | 1.854 |
| CCC1=CC(=O)[N]C(=O)N1 | CCc1cc(=O)[n-]c(=O)[nH]1 | 3.806 |
| CCC1=CC(=O)NC(=O)[N]1 | CCc1cc(=O)[nH]c(=O)[n-]1 | 3.444 |
| [NH]CCC#CCCN | [NH-]CCC#CCCN | 0.998 |